## Electron affinities of radicals (computed, gas phase, 298.15 K, ±2 kJ/mol)

| radical | anion | electron affinity (kJ/mol) |
| --- | --- | --- |
| COc1ccc([CH]C(=O)ON=C[SiH3])cc1 | COc1ccc([CH-]C(=O)ON=C[SiH3])cc1 | 202 |
| [CH2]C(=O)Oc1ccc(OC(C)=O)[nH]1 | [CH2-]C(=O)Oc1ccc(OC(C)=O)[nH]1 | 244 |
| CC(=O)OC1=CC=C(OC(C)=O)[N]1 | CC(=O)Oc1ccc(OC(C)=O)[n-]1 | 242 |